**Acidities (computed, gas phase, 298.15 K, ±0.6 kcal/mol)**

COC(=O)C1CC(C(C)(C)C)C(=O)O1:

| ion formed | atom | deprotonation enthalpy (kcal/mol) |
| --- | --- | --- |
| COC(=O)C1C[C-](C(C)(C)C)C(=O)O1 | C | 361.9 |
| COC(=O)[C-]1CC(C(C)(C)C)C(=O)O1 | C | 363.1 |

O=C(O)Cc1nccc(Br)n1:

| ion formed | atom | deprotonation enthalpy (kcal/mol) |
| --- | --- | --- |
| O=C(O)[CH-]c1nccc(Br)n1 | C | 330.4 |
| O=C([O-])Cc1nccc(Br)n1 | O | 337.5 |

O=P(O)(O)Oc1cccc(CC(F)(F)F)c1:

| ion formed | atom | deprotonation enthalpy (kcal/mol) |
| --- | --- | --- |
| O=P([O-])(O)Oc1cccc(CC(F)(F)F)c1 | O | 319.4 |